Enthalpies of homolysis (calculated, gas phase, 298.15 K, machine-learned potential, ±0.6 kcal/mol)

Cc1ccc(C(=O)CC(=O)CC#N)cc1

bond	radicals formed	enthalpy of homolysis (kcal/mol)
C-C	methyl radical, [CH3] + N#CCC(=O)CC(=O)c1cc[c]cc1	104.2
C-C	Cc1cc[c]cc1 + N#CCC(=O)C[C]=O	100.9
C-C	Cc1ccc([C]=O)cc1 + [CH2]C(=O)CC#N	77.8
C-C	[CH2]C(=O)c1ccc(C)cc1 + N#CC[C]=O	81.2
C-C	Cc1ccc(C(=O)C[C]=O)cc1 + [CH2]C#N	76.9
C-C	[CH2]C(=O)CC(=O)c1ccc(C)cc1 + [C]#N	112.8
C-H	[CH2]c1ccc(C(=O)CC(=O)CC#N)cc1 + hydrogen atom, [H]	88.9
C-H	Cc1[c]cc(C(=O)CC(=O)CC#N)cc1 + hydrogen atom, [H]	112.8
C-H	Cc1c[c]c(C(=O)CC(=O)CC#N)cc1 + hydrogen atom, [H]	111.8
C-H	Cc1ccc(C(=O)[CH]C(=O)CC#N)cc1 + hydrogen atom, [H]	93.0
C-H	Cc1ccc(C(=O)CC(=O)[CH]C#N)cc1 + hydrogen atom, [H]	90.3

Cc1ccc(C(=O)CC(=O)O)cc1

bond	radicals formed	enthalpy of homolysis (kcal/mol)
C-C	methyl radical, [CH3] + O=C(O)CC(=O)c1cc[c]cc1	104.4
C-C	Cc1cc[c]cc1 + O=[C]CC(=O)O	100.6
C-C	Cc1ccc([C]=O)cc1 + [CH2]C(=O)O	78.9
C-C	[CH2]C(=O)c1ccc(C)cc1 + O=[C]O	86.0
C-O	Cc1ccc(C(=O)C[C]=O)cc1 + hydroxyl radical, [OH]	109.9
C-H	[CH2]c1ccc(C(=O)CC(=O)O)cc1 + hydrogen atom, [H]	88.9
C-H	Cc1[c]cc(C(=O)CC(=O)O)cc1 + hydrogen atom, [H]	112.9
C-H	Cc1c[c]c(C(=O)CC(=O)O)cc1 + hydrogen atom, [H]	111.9
C-H	Cc1ccc(C(=O)[CH]C(=O)O)cc1 + hydrogen atom, [H]	91.4
O-H	Cc1ccc(C(=O)CC([O])=O)cc1 + hydrogen atom, [H]	110.9